# Reaction thermochemistry (computed, isolated molecules, 298.15 K, from a machine-learned potential, ±3 kJ/mol)

reaction: ΔH (kJ/mol); Gibbs energy of reaction (kJ/mol); log10 K
N#Cc1cccc(Br)c1S + Cl = N#Cc1cccc(Cl)c1S + Br: 4; 4; -0.7
N#Cc1cccc(Br)c1S + O = NC(=O)c1cccc(Br)c1S: -71; -22; 3.9
N#Cc1cccc(Br)c1S + C = C#N + Cc1cccc(Br)c1S: 30; 28; -4.9
N#Cc1cccc(Br)c1S + ClCl = N#Cc1c(Cl)ccc(Br)c1S + Cl: -112; -109; 19.2
CC(=O)C1CCCC(C2CC2)C1 + C = CC1CCCC(C2CC2)C1 + CC=O: 36; 28; -5.0
CC(=O)C1CCCC(C2CC2)C1 + ClCl = CC(=O)C1CC(C2CC2)CCC1Cl + Cl: -136; -133; 23.3
CC(=O)C1CCCC(C2CC2)C1 + C = CC + O=CC1CCCC(C2CC2)C1: 39; 36; -6.3
CC(=O)C1CCCC(C2CC2)C1 + [H][H] = CC(O)C1CCCC(C2CC2)C1: -48; -9; 1.7